Reaction enthalpies from bond strengths, calculated (isolated molecules, 298.15 K, bond dissociation enthalpies in kJ/mol, ±2 kJ/mol)

O=C(O)c1nccs1 + hydrogen chloride, Cl → O=C(O)Cl + c1cscn1
Broken: C-C in O=C(O)c1nccs1 436.8, Cl-H in hydrogen chloride, Cl 431.1
Formed: C-Cl in O=C(O)Cl 352.0, C-H in c1cscn1 467.2
ΔH = 867.9 - 819.2 = 48.7 kJ/mol